# Geometry (calculated, gas phase, Å, at the energy minimum)

## C=Cc1nc([Si](C)(C)C)cc2cccc(F)c12, C14H16FNSi

33
C14H16FNSi
H -0.5082 2.2316 -3.1781
C -0.5774 2.2192 -2.1039
H 0.8274 -1.6650 3.3451
C 2.0186 -2.0698 -1.7447
H 0.6491 1.4368 3.3094
H 0.9282 -2.0363 0.7007
C 0.6549 -1.1780 0.1000
H -3.0712 -1.2559 1.6919
H -0.5364 -2.6302 2.7708
H -3.2603 -0.2470 3.1283
C -0.1686 -0.2028 0.6034
N -0.5386 0.8736 -0.1558
C 0.7969 0.0599 -1.9880
C -0.0938 1.0195 -1.3886
H -1.1540 3.2925 -0.3861
H -3.1325 0.5003 1.5311
H -0.6686 -1.7221 4.2729
C -2.7697 -0.3163 2.1562
C 2.5223 -1.9486 -3.0113
C -0.4318 1.3707 3.1815
H 2.2670 -2.9217 -1.1272
C -1.0883 3.2745 -1.4638
H 2.5904 -0.6951 -4.7902
H 3.1768 -2.7059 -3.4175
H -1.4441 4.1305 -2.0184
C 2.1961 -0.8252 -3.7937
H -0.8946 1.4464 4.1666
C -0.2599 -1.6959 3.2617
H -0.7527 2.2264 2.5870
C 1.1622 -1.0755 -1.2149
Si -0.9162 -0.2151 2.3296
C 1.3674 0.1336 -3.2833
F 1.1093 1.1910 -4.0708

Rotational constants (GHz): 0.704, 0.283, 0.216

## COC(=O)C/C=C\OC(C)=O, C7H10O4

21
C7H10O4
C 0.6758 -0.0635 -1.7671
C -0.4258 -0.8963 0.3096
O 1.5956 0.6309 -1.0011
H -3.9942 -0.2867 2.0727
O -1.9982 -0.8583 2.0494
H 4.1267 2.6888 -1.2333
H 2.8607 2.6395 0.0211
C 3.4338 2.0537 -0.6941
C 2.5072 1.3940 -1.6668
H -3.2736 -0.8461 3.6078
C -0.2689 -0.7804 -1.1708
H 3.9772 1.2915 -0.1392
C -1.8683 -1.0339 0.7250
O 2.5424 1.4992 -2.8606
H 0.8018 0.0312 -2.8329
H -3.7013 -2.0143 2.3259
C -3.3348 -1.0136 2.5390
O -2.7895 -1.2910 -0.0053
H 0.0883 -1.7853 0.6874
H -0.9705 -1.3100 -1.7977
H 0.0156 -0.0495 0.8308

Rotational constants (GHz): 3.067, 0.386, 0.352